**Isomers of C9H16O5S, calculated (isolated molecules, 298.15 K, from a machine-learned potential, ±0.011 eV)**

{"isomer": "COC(=O)[C@H]1CCC[C@H](OS(C)(=O)=O)C1", "enthalpy_above_the_lowest_of_these_ev": 0.000}
{"isomer": "COC(=O)[C@H]1CCC[C@@H](OS(C)(=O)=O)C1", "enthalpy_above_the_lowest_of_these_ev": 0.043}